Isomers (calculated, isolated molecules, 298.15 K)

C8H17N3O (±0.01 eV):

| isomer | ΔH relative to the lowest isomer listed (eV) |
| --- | --- |
| CC(=O)NCN(C)/C=C/N(C)C | 0.000 |
| CC(=O)NCN(C)/C=C\N(C)C | 0.009 |

C6H10F3NO (±0.009 eV):

| isomer | ΔH relative to the lowest isomer listed (eV) |
| --- | --- |
| NC[C@@H](CC(F)(F)F)[C@@H]1CO1 | 0.000 |
| NC[C@@H](CC(F)(F)F)[C@H]1CO1 | 0.018 |

C13H18NO2P (±0.012 eV):

| isomer | ΔH relative to the lowest isomer listed (eV) |
| --- | --- |
| CP(C)[C@@H]1CC[C@H](c2ccc([N+](=O)[O-])cc2)C1 | 0.000 |
| CP(C)[C@@H]1CC[C@@H](c2ccc([N+](=O)[O-])cc2)C1 | 0.003 |

C2H7ClSi (±0.009 eV):

| isomer | ΔH relative to the lowest isomer listed (eV) |
| --- | --- |
| C[SiH2]CCl | 0.000 |
| [SiH3]CCCl | 0.369 |
| C[C@@H]([SiH3])Cl | 0.393 |

C15H22O (±0.03 eV):

| isomer | ΔH relative to the lowest isomer listed (eV) |
| --- | --- |
| CC(=O)c1cc(C(C)C)ccc1C(C)(C)C | 0.000 |
| CC(C)[C@H]1CC[C@H](Oc2ccccc2)CC1 | 0.100 |
| CO[C@@H]1CC[C@H](C)[C@@H](Cc2ccccc2)C1 | 0.231 |
| CC(C)(C)c1cccc2c1CCCCCO2 | 0.502 |

C10H16N2O2 (±0.03 eV):

| isomer | ΔH relative to the lowest isomer listed (eV) |
| --- | --- |
| CC(=O)C[C@@H](C(=O)NCC#N)C(C)C | 0.000 |
| CN(C)[C@@H]1CC[C@H](C(=O)O)[C@@H](C#N)C1 | 0.168 |
| N#CCOC(=O)[C@@H]1CCC[C@@H](N)CC1 | 0.493 |
| CC(=O)[C@@H]1CN[C@@H]2C[C@@H]2C[C@H]1C(N)=O | 0.760 |
| CCCC(=O)c1cnn(CCCO)c1 | 0.856 |
| C#CCNC(=O)[C@@H](CC(C)C)C(N)=O | 0.884 |
| COC(CCN)(OC)c1ccncc1 | 1.248 |
| C#CO[C@@H]1CCC[C@@]1(CN)NC(C)=O | 2.194 |

C4H8O2S (±0.014 eV):

| isomer | ΔH relative to the lowest isomer listed (eV) |
| --- | --- |
| CC(=O)[C@@H](O)CS | 0.000 |
| CSC[C@@H](O)C=O | 0.470 |
| COCC(=S)OC | 1.193 |
| O[C@@H](S)C[C@@H]1CO1 | 1.316 |

C7H13N5O3Si (±0.011 eV):

| isomer | ΔH relative to the lowest isomer listed (eV) |
| --- | --- |
| C[Si@@](CN)(C/C=N\O)c1nncn1C(=O)O | 0.000 |
| C[Si@@](CN)(C/C=N/O)c1nncn1C(=O)O | 0.078 |